## Proton affinities, calculated (isolated molecules, 298.15 K, from a machine-learned potential, ±0.5 kcal/mol)

### FC(F)(F)COCOCCl

ion formed,atom,proton affinity (kcal/mol)
FC(F)(F)C[OH+]COCCl,O,182.3
FC(F)(F)COC[OH+]CCl,O,181.3

### CC(C)(C)c1nsnc1NN

ion formed,atom,proton affinity (kcal/mol)
CC(C)(C)c1ns[nH+]c1NN,N,218.8
CC(C)(C)c1[nH+]snc1NN,N,211.4
CC(C)(C)c1nsnc1N[NH3+],N,208.7
CC(C)(C)c1nsnc1[NH2+]N,N,204.0

### CCc1ccnc(C(C)(C)C)c1

ion formed,atom,proton affinity (kcal/mol)
CCc1cc[nH+]c(C(C)(C)C)c1,N,233.6

### COC(Br)(CCN)OC

ion formed,atom,proton affinity (kcal/mol)
COC(Br)(CC[NH3+])OC,N,226.2

### CON1CCC([N+](=O)[O-])C1

ion formed,atom,proton affinity (kcal/mol)
CO[NH+]1CCC([N+](=O)[O-])C1,N,214.5
C[OH+]N1CCC([N+](=O)[O-])C1,O,201.9

### COC(=O)C1CCCC(C(C)(C)C)O1

ion formed,atom,proton affinity (kcal/mol)
COC(=[OH+])C1CCCC(C(C)(C)C)O1,O,211.1
COC(=O)C1CCCC(C(C)(C)C)[OH+]1,O,209.5
C[OH+]C(=O)C1CCCC(C(C)(C)C)O1,O,193.5

### CNC(=O)OCc1ccccc1

ion formed,atom,proton affinity (kcal/mol)
CNC(=[OH+])OCc1ccccc1,O,213.1
CNC(=O)[OH+]Cc1ccccc1,O,187.2

### C#Cc1cccc2cc(O)[nH]c12

ion formed,atom,proton affinity (kcal/mol)
C#Cc1cccc2cc([OH2+])[nH]c12,O,169.4

### CSCC=CC(C)C

ion formed,atom,proton affinity (kcal/mol)
C[SH+]CC=CC(C)C,S,204.5

### FC(F)(F)C1CCCCC1S

ion formed,atom,proton affinity (kcal/mol)
FC(F)(F)C1CCCCC1[SH2+],S,192.4